**Vibrations of O=C(S)/C=C/[C@@H](O)Oc1ccccc1, C10H10O3S, calculated (gas phase, harmonic)**

Vibrational wavenumbers, cm⁻¹: 27, 41, 53, 71, 129, 149, 158, 204, 243, 307, 336, 370, 378, 419, 458, 472, 507, 519, 591, 626, 638, 680, 703, 766, 820, 835, 839, 875, 906, 911, 969, 981, 999, 1010, 1018, 1048, 1071, 1089, 1104, 1144, 1171, 1197, 1263, 1284, 1290, 1319, 1327, 1361, 1398, 1439, 1493, 1533, 1639, 1652, 1701, 1747, 2713, 3055, 3185, 3186, 3193, 3204, 3206, 3213, 3226, 3809
Zero-point energy: 474 kJ/mol
Entropy at 298.15 K (vibrations below 60 cm^-1 counted as 60): 489.3 J/(mol K)
Rotational constants (GHz): 1.406, 0.241, 0.210